Calculated tautomeric equilibria (gas phase, 298.15 K, machine-learned potential, ±0.4 kcal/mol)

tautomer A	tautomer B	ΔH (A to B) (kcal/mol)	ΔG (A to B) (kcal/mol)	B at equilibrium (%)
Cc1cccnc1C(=N)O	Cc1cccnc1C(N)=O	-11.2	-11.8	>99
Cc1ccc[nH]c1=O	Cc1cccnc1O	0.3	0.3	36
C=C1NC=CC=C1C1CC1	Cc1ncccc1C1CC1	-21.3	-21.7	>99
C=C1NC=CC=C1C=O	Cc1ncccc1C=O	-19.7	-19.9	>99
C=C1N=CC=CC1C=O	Cc1ncccc1C=O	-33.7	-33.3	>99
C=c1ncccc1=CO	Cc1ncccc1C=O	-30.4	-31.0	>99
C=C1NC=CC=C1CN	Cc1ncccc1CN	-20.9	-21.2	>99
C=C1NC=CC=C1Cc1ccccc1	Cc1ncccc1Cc1ccccc1	-21.1	-21.3	>99
C=C1NC=CC=C1O	Cc1ncccc1O	-22.1	-22.0	>99
C=C1NC=CCC1=O	Cc1ncccc1O	-22.8	-21.7	>99
CC1=NC=CCC1=O	Cc1ncccc1O	-19.5	-18.7	>99
C=C1NC=CC=C1[N+](=O)[O-]	Cc1ncccc1[N+](=O)[O-]	-21.9	-21.8	>99